Enthalpies of isomers, calculated (isolated molecules, 298.15 K)

C6H12N2O2S (±0.9 kJ/mol):

{"isomer": "CS[C@@H]1CO[C@@H](NC(C)=O)N1", "delta_h_relative_to_the_lowest_isomer_listed_kj_per_mol": 0.0}
{"isomer": "CS[C@@H]1CO[C@H](NC(C)=O)N1", "delta_h_relative_to_the_lowest_isomer_listed_kj_per_mol": 2.5}

C10H9F3O2 (±3 kJ/mol):

{"isomer": "FC(F)(F)O[C@@H]1O[C@@H]1Cc1ccccc1", "delta_h_relative_to_the_lowest_isomer_listed_kj_per_mol": 0.0}
{"isomer": "OC[C@@H]1O[C@H]1c1ccc(C(F)(F)F)cc1", "delta_h_relative_to_the_lowest_isomer_listed_kj_per_mol": 5.9}
{"isomer": "CO[C@@H]1O[C@H]1c1ccc(C(F)(F)F)cc1", "delta_h_relative_to_the_lowest_isomer_listed_kj_per_mol": 33.2}
{"isomer": "FC(F)(F)c1ccc(C2COOC2)cc1", "delta_h_relative_to_the_lowest_isomer_listed_kj_per_mol": 167.0}